Conformers (calculated, isolated molecules, atoms numbered as in the SMILES, hydrogens last, ±0.1 kcal/mol)

N#CC/C=C\C(=O)CCF:

{"conformer": "1", "shape": "C2-C3-C4-C5 179°; C4-C5-C6-O7 0°; C5-C6-C8-C9 179°; C6-C8-C9-F10 180°", "energy_above_the_lowest_kcal_per_mol": 0.00}
{"conformer": "2", "shape": "C2-C3-C4-C5 -173°; C4-C5-C6-O7 -5°; C5-C6-C8-C9 -179°; C6-C8-C9-F10 -180°", "energy_above_the_lowest_kcal_per_mol": 0.01}
{"conformer": "3", "shape": "C2-C3-C4-C5 -171°; C4-C5-C6-O7 -6°; C5-C6-C8-C9 104°; C6-C8-C9-F10 -64°", "energy_above_the_lowest_kcal_per_mol": 0.60}
{"conformer": "4", "shape": "C2-C3-C4-C5 165°; C4-C5-C6-O7 12°; C5-C6-C8-C9 -103°; C6-C8-C9-F10 65°", "energy_above_the_lowest_kcal_per_mol": 0.61}
{"conformer": "5", "shape": "C2-C3-C4-C5 -169°; C4-C5-C6-O7 -10°; C5-C6-C8-C9 89°; C6-C8-C9-F10 -66°", "energy_above_the_lowest_kcal_per_mol": 0.62}

N#CC/C=C/C(=O)C[N+](=O)[O-]:

{"conformer": "1", "shape": "C2-C3-C4-C5 4°; C4-C5-C6-O7 7°; C5-C6-C8-N9 35°; C6-C8-N9-O10 -115°", "energy_above_the_lowest_kcal_per_mol": 0.00}
{"conformer": "2", "shape": "C2-C3-C4-C5 2°; C4-C5-C6-O7 168°; C5-C6-C8-N9 -56°; C6-C8-N9-O10 125°", "energy_above_the_lowest_kcal_per_mol": 0.12}
{"conformer": "3", "shape": "C2-C3-C4-C5 125°; C4-C5-C6-O7 167°; C5-C6-C8-N9 -56°; C6-C8-N9-O10 -53°", "energy_above_the_lowest_kcal_per_mol": 0.84}
{"conformer": "4", "shape": "C2-C3-C4-C5 1°; C4-C5-C6-O7 179°; C5-C6-C8-N9 -180°; C6-C8-N9-O10 89°", "energy_above_the_lowest_kcal_per_mol": 0.95}